Calculated heats of reaction (gas phase, 298.15 K, machine-learned potential, ±3 kJ/mol):

{"reaction": "NCCCCCCCO → C=CCCCCCN + O", "type": "loss of water", "delta_h_kj_per_mol": 34, "gibbs_energy_of_reaction_kj_per_mol": -12}
{"reaction": "NCCCCCCCO + C → CCCCCCCN + CO", "type": "exchange of groups with methane", "delta_h_kj_per_mol": 22, "gibbs_energy_of_reaction_kj_per_mol": 14}
{"reaction": "Clc1coc(Cl)n1 + ClCl → Clc1nc(Cl)c(Cl)o1 + Cl", "type": "chlorination of the aromatic ring", "delta_h_kj_per_mol": -101, "gibbs_energy_of_reaction_kj_per_mol": -100}
{"reaction": "Clc1coc(Cl)n1 + O[N+](=O)[O-] → O=[N+]([O-])c1oc(Cl)nc1Cl + O", "type": "nitration of the aromatic ring with nitric acid", "delta_h_kj_per_mol": -80, "gibbs_energy_of_reaction_kj_per_mol": -75}
{"reaction": "N#CC1CCNCS1 + OO → N#CC1CCNCS1=O + O", "type": "oxidation of the sulfur atom with hydrogen peroxide", "delta_h_kj_per_mol": -219, "gibbs_energy_of_reaction_kj_per_mol": -213}
{"reaction": "N#CC1CCNCS1 + C → C#N + CC1CCNCS1", "type": "exchange of groups with methane", "delta_h_kj_per_mol": 26, "gibbs_energy_of_reaction_kj_per_mol": 25}
{"reaction": "CN(CN)C(=O)CCN + C → CC(=O)N(C)CN + CCN", "type": "exchange of groups with methane", "delta_h_kj_per_mol": 18, "gibbs_energy_of_reaction_kj_per_mol": 8}
{"reaction": "CN(CN)C(=O)CCN + ClCl → NCCC(=O)N(CN)CCl + Cl", "type": "chlorination of a saturated carbon", "delta_h_kj_per_mol": -128, "gibbs_energy_of_reaction_kj_per_mol": -124}
{"reaction": "C1CC2CCOC2O1 + ClCl → ClC1COC2OCCC12 + Cl", "type": "chlorination of a saturated carbon", "delta_h_kj_per_mol": -123, "gibbs_energy_of_reaction_kj_per_mol": -121}
{"reaction": "C1CC2CCOC2O1 + ClCl → ClC12OCCC1CCO2 + Cl", "type": "chlorination of a saturated carbon", "delta_h_kj_per_mol": -140, "gibbs_energy_of_reaction_kj_per_mol": -137}
{"reaction": "CC(=O)C1CCOCN1 + C → CC + O=CC1CCOCN1", "type": "exchange of groups with methane", "delta_h_kj_per_mol": 43, "gibbs_energy_of_reaction_kj_per_mol": 41}
{"reaction": "CC(=O)C1CCOCN1 + [H][H] → CC(O)C1CCOCN1", "type": "hydrogenation of the C=O bond", "delta_h_kj_per_mol": -70, "gibbs_energy_of_reaction_kj_per_mol": -30}
{"reaction": "OB(O)C=CC1CC1 + Br → OB(O)CC(Br)C1CC1", "type": "addition of hydrogen bromide to the C=C bond", "delta_h_kj_per_mol": -74, "gibbs_energy_of_reaction_kj_per_mol": -28}
{"reaction": "OB(O)C=CC1CC1 + [H][H] → CCCC=CB(O)O", "type": "opening of the three-membered ring with hydrogen", "delta_h_kj_per_mol": -150, "gibbs_energy_of_reaction_kj_per_mol": -119}
{"reaction": "CCS(=O)(=O)NCOC + C → CC + COCNS(C)(=O)=O", "type": "exchange of groups with methane", "delta_h_kj_per_mol": 16, "gibbs_energy_of_reaction_kj_per_mol": 13}
{"reaction": "CCS(=O)(=O)NCOC + ClCl → CCS(=O)(=O)NCOCCl + Cl", "type": "chlorination of a saturated carbon", "delta_h_kj_per_mol": -129, "gibbs_energy_of_reaction_kj_per_mol": -125}